# Computed conformers (gas phase, atoms numbered as in the SMILES, hydrogens last, ±0.4 kJ/mol)

## C=CC/C=N\CC(C)(C)C

conformer: shape, relative energy (kJ/mol)
- 1: C1-C2-C3-C4 9°; C2-C3-C4-N5 -90°; C4-N5-C6-C7 157°; N5-C6-C7-C8 -59°, 0.00
- 2: C1-C2-C3-C4 114°; C2-C3-C4-N5 101°; C4-N5-C6-C7 -174°; N5-C6-C7-C8 180°, 2.50
- 3: C1-C2-C3-C4 -113°; C2-C3-C4-N5 -98°; C4-N5-C6-C7 132°; N5-C6-C7-C8 58°, 2.78
- 4: C1-C2-C3-C4 121°; C2-C3-C4-N5 -93°; C4-N5-C6-C7 158°; N5-C6-C7-C8 -61°, 3.00
- 5: C1-C2-C3-C4 114°; C2-C3-C4-N5 92°; C4-N5-C6-C7 117°; N5-C6-C7-C8 177°, 3.71

## C=CC/C=N/CC(F)F

- 1: C1-C2-C3-C4 116°; C2-C3-C4-N5 116°; C4-N5-C6-C7 120°; N5-C6-C7-F8 174°, 0.00
- 2: C1-C2-C3-C4 115°; C2-C3-C4-N5 116°; C4-N5-C6-C7 -120°; N5-C6-C7-F8 69°, 0.09
- 3: C1-C2-C3-C4 17°; C2-C3-C4-N5 -113°; C4-N5-C6-C7 -116°; N5-C6-C7-F8 68°, 0.44
- 4: C1-C2-C3-C4 120°; C2-C3-C4-N5 -123°; C4-N5-C6-C7 -119°; N5-C6-C7-F8 69°, 2.55

## C=CC/C=N/CCC#N

- 1: C1-C2-C3-C4 15°; C2-C3-C4-N5 -121°; C4-N5-C6-C7 -115°; N5-C6-C7-C8 67°, 0.00
- 2: C1-C2-C3-C4 118°; C2-C3-C4-N5 116°; C4-N5-C6-C7 112°; N5-C6-C7-C8 -64°, 0.60
- 3: C1-C2-C3-C4 115°; C2-C3-C4-N5 113°; C4-N5-C6-C7 -116°; N5-C6-C7-C8 67°, 1.33
- 4: C1-C2-C3-C4 -13°; C2-C3-C4-N5 118°; C4-N5-C6-C7 -114°; N5-C6-C7-C8 66°, 3.28
- 5: C1-C2-C3-C4 -123°; C2-C3-C4-N5 116°; C4-N5-C6-C7 106°; N5-C6-C7-C8 -68°, 4.11

## C=CC/C=N/CCC(=O)O

- 1: C1-C2-C3-C4 115°; C2-C3-C4-N5 113°; C4-N5-C6-C7 -119°; N5-C6-C7-C8 70°; C6-C7-C8-O9 18°, 0.00
- 2: C1-C2-C3-C4 118°; C2-C3-C4-N5 117°; C4-N5-C6-C7 120°; N5-C6-C7-C8 -70°; C6-C7-C8-O9 -21°, 0.22
- 3: C1-C2-C3-C4 -128°; C2-C3-C4-N5 0°; C4-N5-C6-C7 -117°; N5-C6-C7-C8 70°; C6-C7-C8-O9 21°, 1.69
- 4: C1-C2-C3-C4 114°; C2-C3-C4-N5 118°; C4-N5-C6-C7 132°; N5-C6-C7-C8 63°; C6-C7-C8-O9 141°; hydrogen bond O10-H···N5 1.82 Å, 1.72
- 5: C1-C2-C3-C4 14°; C2-C3-C4-N5 -118°; C4-N5-C6-C7 117°; N5-C6-C7-C8 -71°; C6-C7-C8-O9 -18°, 2.06

## C=CC/C=N\CCC(=O)O

- 1: C1-C2-C3-C4 -7°; C2-C3-C4-N5 81°; C4-N5-C6-C7 124°; N5-C6-C7-C8 -72°; C6-C7-C8-O9 -19°, 0.00
- 2: C1-C2-C3-C4 -10°; C2-C3-C4-N5 88°; C4-N5-C6-C7 -145°; N5-C6-C7-C8 -62°; C6-C7-C8-O9 -140°; hydrogen bond O10-H···N5 1.81 Å, 1.72
- 3: C1-C2-C3-C4 114°; C2-C3-C4-N5 87°; C4-N5-C6-C7 123°; N5-C6-C7-C8 -72°; C6-C7-C8-O9 -19°, 2.38
- 4: C1-C2-C3-C4 122°; C2-C3-C4-N5 -96°; C4-N5-C6-C7 154°; N5-C6-C7-C8 62°; C6-C7-C8-O9 137°; hydrogen bond O10-H···N5 1.81 Å, 4.18
- 5: C1-C2-C3-C4 112°; C2-C3-C4-N5 109°; C4-N5-C6-C7 -153°; N5-C6-C7-C8 -62°; C6-C7-C8-O9 -137°; hydrogen bond O10-H···N5 1.81 Å, 4.20

## C=CC/C=N\CN

- 1: C1-C2-C3-C4 -8°; C2-C3-C4-N5 91°; C4-N5-C6-N7 -170°; N5-C6-N7-H16 -56°, 0.00
- 2: C1-C2-C3-C4 114°; C2-C3-C4-N5 108°; C4-N5-C6-N7 -177°; N5-C6-N7-H16 -58°, 1.33
- 3: C1-C2-C3-C4 112°; C2-C3-C4-N5 100°; C4-N5-C6-N7 -176°; N5-C6-N7-H16 -58°, 1.42
- 4: C1-C2-C3-C4 -118°; C2-C3-C4-N5 86°; C4-N5-C6-N7 171°; N5-C6-N7-H16 -60°, 1.66
- 5: C1-C2-C3-C4 -110°; C2-C3-C4-N5 -108°; C4-N5-C6-N7 72°; N5-C6-N7-H16 173°, 7.47